# Bond dissociation enthalpy by substituent (calculated, isolated molecules, 298.15 K, ±0.6 kcal/mol)

substituent      molecule                        product                                 bond dissociation enthalpy (kcal/mol)
isopropyl        CC(C)COC(=O)c1cccc(N)c1         CC(C)COC(=O)c1[c]ccc(N)c1 + [H]         114.5
methoxycarbonyl  COC(=O)COC(=O)c1cccc(N)c1       COC(=O)COC(=O)c1[c]ccc(N)c1 + [H]       114.7
chloro           Nc1cccc(C(=O)OCCl)c1            Nc1cc[c]c(C(=O)OCCl)c1 + [H]            114.8
nitro            Nc1cccc(C(=O)OC[N+](=O)[O-])c1  Nc1cc[c]c(C(=O)OC[N+](=O)[O-])c1 + [H]  114.8
acetoxy          CC(=O)OCOC(=O)c1cccc(N)c1       CC(=O)OCOC(=O)c1[c]ccc(N)c1 + [H]       115.0

substituent     molecule                        product                                 bond dissociation enthalpy (kcal/mol)
trimethylsilyl  C[Si](C)(C)c1ccc(OC(F)(F)F)cc1  C[Si](C)(C)c1[c]cc(OC(F)(F)F)cc1 + [H]  111.0
4-pyridyl       FC(F)(F)Oc1ccc(-c2ccncc2)cc1    FC(F)(F)Oc1c[c]c(-c2ccncc2)cc1 + [H]    112.8
H               FC(F)(F)Oc1ccccc1               FC(F)(F)Oc1c[c]ccc1 + [H]               113.1
methoxymethyl   COCc1ccc(OC(F)(F)F)cc1          COCc1[c]cc(OC(F)(F)F)cc1 + [H]          113.1
ethynyl         C#Cc1ccc(OC(F)(F)F)cc1          C#Cc1[c]cc(OC(F)(F)F)cc1 + [H]          114.3